# Reaction energies, computed (gas phase, 298.15 K, from a machine-learned potential, ±2 kJ/mol)

| reaction | heat of reaction (kJ/mol) |
| --- | --- |
| CC=NCOC + C (methane) ⇌ C=NCOC + CC (ethane) | 35 |